# Calculated deprotonation enthalpies (gas phase, 298.15 K, machine-learned potential, ±0.6 kcal/mol)

## C#Cc1cccc(N)c1C#C

{"ion_formed": "C#Cc1cccc([NH-])c1C#C", "atom": "N", "deprotonation_enthalpy_kcal_per_mol": 356.6}
{"ion_formed": "[C-]#Cc1c(N)cccc1C#C", "atom": "C", "deprotonation_enthalpy_kcal_per_mol": 365.7}
{"ion_formed": "[C-]#Cc1cccc(N)c1C#C", "atom": "C", "deprotonation_enthalpy_kcal_per_mol": 370.4}

## C#Cc1cccc(NC(C)=O)c1N

{"ion_formed": "C#Cc1cccc([N-]C(C)=O)c1N", "atom": "N", "deprotonation_enthalpy_kcal_per_mol": 343.0}
{"ion_formed": "C#Cc1cccc(NC(C)=O)c1[NH-]", "atom": "N", "deprotonation_enthalpy_kcal_per_mol": 347.1}
{"ion_formed": "C#Cc1cccc(NC([CH2-])=O)c1N", "atom": "C", "deprotonation_enthalpy_kcal_per_mol": 362.2}
{"ion_formed": "[C-]#Cc1cccc(NC(C)=O)c1N", "atom": "C", "deprotonation_enthalpy_kcal_per_mol": 362.6}

## C=Cc1c(C(=O)O)cccc1N(C)C

{"ion_formed": "C=Cc1c(C(=O)[O-])cccc1N(C)C", "atom": "O", "deprotonation_enthalpy_kcal_per_mol": 339.0}

## C=Cc1c(C(C)=O)cccc1N(C)C

{"ion_formed": "C=Cc1c(C([CH2-])=O)cccc1N(C)C", "atom": "C", "deprotonation_enthalpy_kcal_per_mol": 361.7}

## C=Cc1c(CN)cccc1OC(C)=O

{"ion_formed": "C=Cc1c(CN)cccc1OC([CH2-])=O", "atom": "C", "deprotonation_enthalpy_kcal_per_mol": 359.2}
{"ion_formed": "C=Cc1c(C[NH-])cccc1OC(C)=O", "atom": "N", "deprotonation_enthalpy_kcal_per_mol": 382.3}

## C=Cc1c(F)cccc1C(N)=O

{"ion_formed": "C=Cc1c(F)cccc1C([NH-])=O", "atom": "N", "deprotonation_enthalpy_kcal_per_mol": 350.6}

## C=Cc1c(OC)cccc1C(C)=O

{"ion_formed": "C=Cc1c(OC)cccc1C([CH2-])=O", "atom": "C", "deprotonation_enthalpy_kcal_per_mol": 362.2}

## C=Cc1cccc(Br)c1S(C)(=O)=O

{"ion_formed": "C=Cc1cccc(Br)c1S([CH2-])(=O)=O", "atom": "C", "deprotonation_enthalpy_kcal_per_mol": 357.9}

## C=Cc1cccc(C(=O)O)c1O

{"ion_formed": "C=Cc1cccc(C(=O)O)c1[O-]", "atom": "O", "deprotonation_enthalpy_kcal_per_mol": 324.5}
{"ion_formed": "C=Cc1cccc(C(=O)[O-])c1O", "atom": "O", "deprotonation_enthalpy_kcal_per_mol": 325.5}

## C=Cc1cccc(C(C)(C)C)c1C(C)=O

{"ion_formed": "C=Cc1cccc(C(C)(C)C)c1C([CH2-])=O", "atom": "C", "deprotonation_enthalpy_kcal_per_mol": 357.0}